Deprotonation enthalpy by substituent (computed, gas phase, 298.15 K, from a machine-learned potential, ±1.8 kJ/mol):

substituent,molecule,product,deprotonation enthalpy (kJ/mol)
4-nitrophenyl,CCCC(O)c1ccc([N+](=O)[O-])cc1,CCCC([O-])c1ccc([N+](=O)[O-])cc1,1489.1
methylthio,CCCC(O)SC,CCCC([O-])SC,1493.5
carbamoyl,CCCC(O)C(N)=O,CCCC([O-])C(N)=O,1503.6
hydroxy,CCCC(O)O,CCCC([O-])O,1521.5
methoxy,CCCC(O)OC,CCCC([O-])OC,1525.5
formyl,CCCC(O)C=O,CCCC([O-])C=O,1526.0
fluoromethyl,CCCC(O)CF,CCCC([O-])CF,1539.7
benzyl,CCCC(O)Cc1ccccc1,CCCC([O-])Cc1ccccc1,1540.6
allyl,C=CCC(O)CCC,C=CCC([O-])CCC,1552.1
methoxymethyl,CCCC(O)COC,CCCC([O-])COC,1558.7